Computed bonds broken and formed (gas phase, 298.15 K, bond dissociation enthalpies in kcal/mol, ±0.5 kcal/mol)

CSc1ccc(N(C)C)nc1 + S -> CSc1ccc(S)nc1 + CNC; broken C-N in CSc1ccc(N(C)C)nc1 96.5, S-H in S 90.9; formed C-S in CSc1ccc(S)nc1 84.9, N-H in CNC 93.8; ΔH 187.4 - 178.7 = 8.7 kcal/mol